## Computed reaction energies (isolated molecules, 298.15 K, ±0.5 to 1.2 kcal/mol)

| reaction | type | heat of reaction (kcal/mol) | ΔG (kcal/mol) |
| --- | --- | --- | --- |
| Cc1nc2[nH]nnc2c(C(Cl)CO)c1F + Cl (hydrogen chloride) ⇌ Cc1nc2[nH]nnc2c(CCO)c1F + ClCl (chlorine) | reverse of the chlorination of a saturated carbon | 25.9 | 25.1 |
| C=Cc1c(F)c(C)nc2[nH]nnc12 + O (water) ⇌ Cc1nc2[nH]nnc2c(CCO)c1F | reverse of the loss of water | -8.8 | 2.9 |
| Cc1nc2[nH]nnc2c(CC=O)c1F + [H][H] (hydrogen) ⇌ Cc1nc2[nH]nnc2c(CCO)c1F | reverse of the loss of hydrogen from the alcohol | -20.1 | -10.4 |
| CCO (ethanol) + Cc1nc2[nH]nnc2c(C)c1F ⇌ Cc1nc2[nH]nnc2c(CCO)c1F + C (methane) | reverse of the exchange of groups with methane | -4.5 | -0.8 |
| Cc1nc2[nH]nnc2c(CC(O)Cl)c1F + Cl (hydrogen chloride) ⇌ Cc1nc2[nH]nnc2c(CCO)c1F + ClCl (chlorine) | reverse of the chlorination of a saturated carbon | 34.7 | 33.7 |
| CC(F)(CN)CCl + Cl (hydrogen chloride) ⇌ CC(C)(F)CN + ClCl (chlorine) | reverse of the chlorination of a saturated carbon | 27.3 | 26.7 |
| CC(C)F + CCN (ethylamine) ⇌ CC(C)(F)CN + C (methane) | reverse of the exchange of groups with methane | -7.6 | -5.3 |
| CC(C)(F)C(N)Cl + Cl (hydrogen chloride) ⇌ CC(C)(F)CN + ClCl (chlorine) | reverse of the chlorination of a saturated carbon | 33.4 | 32.6 |
| NC(=O)C12CCCCC1(C(Br)Oc1ccc([N+](=O)[O-])nn1)OCC2 + O (water) ⇌ NC(=O)C12CCCCC1(C(Br)Oc1cccnn1)OCC2 + O[N+](=O)[O-] (nitric acid) | reverse of the nitration of the aromatic ring with nitric acid | 25.7 | 24.1 |
| NC(=O)C12CCCCC1(C(Br)Oc1nnccc1Cl)OCC2 + Cl (hydrogen chloride) ⇌ NC(=O)C12CCCCC1(C(Br)Oc1cccnn1)OCC2 + ClCl (chlorine) | reverse of the chlorination of the aromatic ring | 27.9 | 28.2 |
| NC(=O)C12CCOC1(C(Br)Oc1cccnn1)CC(Cl)CC2 + Cl (hydrogen chloride) ⇌ NC(=O)C12CCCCC1(C(Br)Oc1cccnn1)OCC2 + ClCl (chlorine) | reverse of the chlorination of a saturated carbon | 29.7 | 30.3 |
| BrCOc1cccnn1 + CC12CCCCC1(C(N)=O)CCO2 ⇌ NC(=O)C12CCCCC1(C(Br)Oc1cccnn1)OCC2 + C (methane) | reverse of the exchange of groups with methane | -3.8 | -0.2 |
| NC(=O)C12CCCCC1(C(N)Oc1cccnn1)OCC2 + Br (hydrogen bromide) ⇌ NC(=O)C12CCCCC1(C(Br)Oc1cccnn1)OCC2 + N (ammonia) | reverse of the exchange of bromine for amino | 2.4 | 2.5 |
| NC(=O)C12CCCCC1(C(Cl)Oc1cccnn1)OCC2 + Br (hydrogen bromide) ⇌ NC(=O)C12CCCCC1(C(Br)Oc1cccnn1)OCC2 + Cl (hydrogen chloride) | reverse of the exchange of bromine for chlorine | -3.5 | -3.3 |
| NC(=O)C12CCCCC1(C(Br)Oc1ccc(Cl)nn1)OCC2 + Cl (hydrogen chloride) ⇌ NC(=O)C12CCCCC1(C(Br)Oc1cccnn1)OCC2 + ClCl (chlorine) | reverse of the chlorination of the aromatic ring | 27.1 | 27.2 |
| NC(=O)C12CCCC(Cl)C1(C(Br)Oc1cccnn1)OCC2 + Cl (hydrogen chloride) ⇌ NC(=O)C12CCCCC1(C(Br)Oc1cccnn1)OCC2 + ClCl (chlorine) | reverse of the chlorination of a saturated carbon | 26.0 | 25.5 |